Acidities, calculated (gas phase, 298.15 K, from a machine-learned potential, ±0.5 kcal/mol)

O=C(O)CCCCC(=O)OO:

ion formed: atom | deprotonation enthalpy (kcal/mol)
O=C([O-])CCCCC(=O)OO: O | 338.6
O=C(O)CCC[CH-]C(=O)OO: C | 340.0
O=C(O)CCCCC(=O)O[O-]: O | 348.2
O=C(O)[CH-]CCCC(=O)OO: C | 355.6

O=C(O)CCCCCO:

O=C([O-])CCCCCO: O | 334.0
O=C(O)[CH-]CCCCO: C | 356.2

O=C(O)CCCCS:

O=C(O)CCCC[S-]: S | 335.6
O=C([O-])CCCCS: O | 341.5
O=C(O)[CH-]CCCS: C | 364.5

O=CCCCCC(=O)OO:

O=C[CH-]CCCC(=O)OO: C | 350.7
O=CCCC[CH-]C(=O)OO: C | 354.3
O=CCCCCC(=O)O[O-]: O | 356.0